Calculated bond dissociation enthalpies (gas phase, 298.15 K, some bonds left out, ±0.02 eV):

CC1NC1OC(F)(F)F

bond	radicals formed	bond dissociation enthalpy (eV)
C-C	methyl radical, [CH3] + FC(F)(F)OC1[CH]N1	4.202
C-O	CC1[CH]N1 + [O]C(F)(F)F	4.568
C-F	CC1NC1O[C](F)F + fluorine atom, [F]	5.542
C-H	[CH2]C1NC1OC(F)(F)F + hydrogen atom, [H]	4.303
C-H	C[C]1NC1OC(F)(F)F + hydrogen atom, [H]	4.492
N-H	CC1[N]C1OC(F)(F)F + hydrogen atom, [H]	4.262
C-H	CC1N[C]1OC(F)(F)F + hydrogen atom, [H]	4.517

C=Cc1nccc(F)n1

bond	radicals formed	bond dissociation enthalpy (eV)
C-C	vinyl radical, [CH]=C + Fc1ccn[c]n1	5.035
C-F	C=Cc1n[c]ccn1 + fluorine atom, [F]	5.460
C-H	[CH]=Cc1nccc(F)n1 + hydrogen atom, [H]	4.885
C-H	C=[C]c1nccc(F)n1 + hydrogen atom, [H]	4.896
C-H	C=Cc1n[c]cc(F)n1 + hydrogen atom, [H]	4.678
C-H	C=Cc1nc[c]c(F)n1 + hydrogen atom, [H]	5.061

CC(=O)C(C)CCBr

bond	radicals formed	bond dissociation enthalpy (eV)
C-C	methyl radical, [CH3] + CC([C]=O)CCBr	3.690
C-C	acetyl radical, C[C]=O + C[CH]CCBr	3.597
C-C	CC(=O)[CH]CCBr + methyl radical, [CH3]	3.548
C-C	C[CH]C(C)=O + [CH2]CBr	3.415
C-C	[CH2]C(C)C(C)=O + [CH2]Br	3.978
C-Br	[CH2]CC(C)C(C)=O + bromine atom, [Br]	3.143
C-H	[CH2]C(=O)C(C)CCBr + hydrogen atom, [H]	4.170
C-H	C[C](CCBr)C(C)=O + hydrogen atom, [H]	3.868
C-H	[CH2]C(CCBr)C(C)=O + hydrogen atom, [H]	4.396
C-H	CC(=O)C(C)[CH]CBr + hydrogen atom, [H]	4.236
C-H	CC(=O)C(C)C[CH]Br + hydrogen atom, [H]	4.292

CSC(=O)C(=O)O

bond	radicals formed	bond dissociation enthalpy (eV)
C-S	methyl radical, [CH3] + O=C(O)C(=O)[S]	3.410
C-S	C[S] + O=[C]C(=O)O	3.371
C-C	CS[C]=O + O=[C]O	3.408
C-O	CSC(=O)[C]=O + hydroxyl radical, [OH]	4.736
C-H	[CH2]SC(=O)C(=O)O + hydrogen atom, [H]	4.153

O=C(O)c1ccc(S)s1

bond	radicals formed	bond dissociation enthalpy (eV)
C-C	O=[C]O + Sc1cc[c]s1	4.781
C-S	O=C(O)c1cc[c]s1 + sulfanyl radical, [SH]	3.955
C-H	O=C(O)c1[c]cc(S)s1 + hydrogen atom, [H]	5.057
C-H	O=C(O)c1c[c]c(S)s1 + hydrogen atom, [H]	5.059
S-H	O=C(O)c1ccc([S])s1 + hydrogen atom, [H]	3.272